Reaction thermochemistry (calculated, gas phase, 298.15 K, ±2 kJ/mol)

reaction	type	reaction enthalpy (kJ/mol)
CC1CCN(F)C1 + ClCl → CC1CN(F)CC1Cl + Cl	chlorination of a saturated carbon	-123
CC1CCN(F)C1 + ClCl → FN1CCC(CCl)C1 + Cl	chlorination of a saturated carbon	-123
Fc1nnn(C(F)F)n1 + ClCl → Fc1nnn(C(F)(F)Cl)n1 + Cl	chlorination of a saturated carbon	-93